Distorted molecules: calculated positions (bohr), displacements from the relaxed shape (bohr), forces (hartree/bohr, ±0.00018) and work on the way back, half of force times distance (hartree); atoms in the order of the SMILES, hydrogens last

## C=C(CO/C=C/C#N)C(F)F

atom x y z dx dy dz Fx Fy Fz work
C1 -1.753 3.763 -2.168 0.123 0.064 0.176 -0.0242 0.0191 -0.0160 0.0023
C2 -1.684 2.443 -0.112 0.139 -0.005 0.054 -0.0830 0.0937 0.0530 0.0046
C3 -0.561 0.257 0.331 -0.308 0.103 -0.016 0.2156 0.0094 -0.0229 0.0325
O4 1.092 -0.424 -2.312 -0.037 0.049 -0.450 -0.0311 -0.0347 0.1021 0.0232
C5 2.421 -2.621 -1.685 -0.209 -0.120 0.021 0.0023 0.1440 -0.2880 0.0119
C6 3.228 -3.701 0.153 0.258 0.300 -0.160 0.0126 -0.1822 0.2171 0.0431
C7 4.377 -6.452 0.064 -0.281 -0.363 -0.068 0.0962 0.0011 -0.0321 0.0126
N8 6.131 -7.949 -0.244 0.104 -0.154 -0.259 -0.0953 0.0640 0.0191 0.0124
C9 -3.310 3.283 2.368 0.099 -0.030 0.368 -0.0324 0.0056 -0.0824 0.0168
F10 -1.865 3.827 4.398 0.061 -0.014 0.360 -0.0202 -0.0075 -0.0155 0.0034
F11 -5.010 1.248 2.836 -0.007 -0.186 0.093 0.0294 0.0294 0.0095 0.0024
H12 -0.768 3.248 -3.788 -0.019 0.139 0.148 0.0170 -0.0110 -0.0222 0.0026
H13 -3.212 5.105 -2.458 -0.145 -0.241 0.105 -0.0034 0.0228 0.0046 0.0023
H14 -1.634 -1.124 0.766 -0.165 0.303 -0.121 -0.0721 -0.1045 0.0269 0.0115
H15 1.018 0.680 1.900 -0.033 0.159 -0.007 -0.0295 -0.0223 -0.0318 0.0012
H16 3.651 -2.717 -3.835 0.041 0.126 -0.370 -0.0358 -0.0180 0.0637 0.0137
H17 2.052 -3.809 2.004 0.029 -0.093 -0.090 0.0248 0.0190 -0.0263 -0.0007
H18 -4.591 4.927 1.475 -0.063 -0.054 -0.089 0.0290 -0.0279 0.0411 0.0020

Sum of the work: 0.1977 hartree. Energy above the relaxed shape: 0.2095 hartree

## C[C@@H](Cl)P(C)C

atom x y z dx dy dz Fx Fy Fz work
C1 2.145 -1.519 -3.371 -0.019 -0.062 -0.106 0.0009 0.0323 0.0806 0.0053
C2 0.576 0.620 -1.945 -0.032 0.014 0.073 0.0112 -0.0221 -0.0477 0.0021
Cl3 -2.659 0.224 -3.019 -0.022 -0.083 0.019 0.0026 0.0049 0.0043 0.0002
P4 1.176 0.708 1.371 0.125 0.057 -0.080 -0.0255 -0.0171 0.0269 0.0032
C5 -1.187 3.012 2.331 0.054 -0.067 -0.023 -0.0139 0.0339 0.0227 0.0018
C6 -0.744 -2.071 2.383 -0.053 0.117 -0.010 0.0314 -0.0010 -0.0220 0.0008
H7 1.985 -1.306 -5.268 0.001 0.057 0.043 -0.0074 0.0041 -0.0568 0.0011
H8 1.433 -3.279 -2.691 -0.106 0.038 -0.045 0.0000 -0.0151 -0.0008 0.0003
H9 4.104 -1.211 -2.774 -0.043 0.014 -0.019 -0.0014 -0.0072 -0.0033 0.0000
H10 1.230 2.405 -2.710 0.033 -0.050 -0.003 -0.0040 0.0060 -0.0019 0.0002
H11 -0.609 4.911 1.613 0.006 -0.004 -0.051 -0.0027 -0.0112 0.0082 0.0002
H12 -1.265 3.147 4.509 0.056 -0.025 0.099 0.0032 -0.0028 -0.0349 0.0016
H13 -3.172 2.748 1.633 -0.054 0.071 0.018 0.0198 -0.0064 0.0047 0.0007
H14 -0.823 -2.212 4.339 -0.028 0.008 -0.110 -0.0033 0.0071 0.0395 0.0021
H15 0.232 -3.774 1.894 -0.089 0.102 0.102 0.0081 -0.0123 -0.0095 0.0015
H16 -2.586 -2.206 1.620 0.010 0.008 0.006 -0.0190 0.0069 -0.0102 0.0001

Sum of the work: 0.0210 hartree. Energy above the relaxed shape: 0.0211 hartree

## C=C/C=C(/B(O)O)C(=O)OC

atom x y z dx dy dz Fx Fy Fz work
C1 5.548 2.508 1.515 -0.078 0.049 -0.007 0.0482 -0.0058 0.0040 0.0020
C2 3.168 1.978 1.105 -0.006 0.028 -0.024 -0.0443 -0.0042 -0.0035 -0.0001
C3 2.418 -0.313 -0.254 -0.018 -0.003 -0.017 0.0259 0.0101 0.0009 0.0003
C4 0.123 -1.197 -0.840 -0.002 0.040 0.004 -0.0218 -0.0130 -0.0016 0.0002
B5 -0.011 -3.732 -2.417 -0.014 -0.004 0.055 0.0116 0.0016 -0.0090 0.0003
O6 2.188 -4.958 -2.964 -0.045 -0.034 0.020 0.0105 0.0010 0.0040 0.0002
O7 -2.135 -4.667 -3.437 0.048 0.040 -0.070 -0.0436 0.0189 0.0142 0.0012
C8 -2.406 -0.056 -0.149 -0.093 0.001 -0.006 0.1272 0.0383 0.0539 0.0061
O9 -4.293 -0.736 -0.973 0.039 0.000 0.047 -0.1029 -0.0294 -0.0403 0.0030
O10 -2.194 1.820 1.650 -0.005 0.016 0.088 -0.0089 -0.0134 -0.0212 0.0010
C11 -4.577 2.958 2.187 0.003 0.066 -0.040 0.0060 -0.0213 0.0260 0.0012
H12 6.231 4.087 2.627 0.016 -0.044 0.093 -0.0054 0.0010 -0.0034 0.0002
H13 7.030 1.216 0.821 -0.057 0.016 -0.022 -0.0083 0.0077 0.0035 -0.0003
H14 1.651 3.187 1.782 -0.084 -0.026 -0.041 0.0067 -0.0021 -0.0006 0.0002
H15 4.057 -1.412 -0.941 0.038 0.017 -0.029 -0.0118 0.0035 0.0037 0.0002
H16 1.991 -6.403 -4.044 0.036 -0.002 -0.048 -0.0041 0.0031 0.0024 0.0001
H17 -3.592 -3.587 -2.824 -0.016 0.040 0.049 0.0260 -0.0212 -0.0150 0.0010
H18 -5.474 3.603 0.554 0.012 -0.087 -0.013 -0.0090 0.0172 -0.0268 0.0006
H19 -5.847 1.555 2.980 -0.040 0.091 -0.069 -0.0004 -0.0014 0.0054 0.0002
H20 -4.169 4.392 3.554 -0.022 0.041 -0.042 -0.0017 0.0094 0.0034 -0.0001

Sum of the work: 0.0177 hartree. Energy above the relaxed shape: 0.0170 hartree